## Conformers, computed (isolated molecules, atoms numbered as in the SMILES, hydrogens last, ±0.4 kJ/mol)

### O=C(Nc1ccncc1)[C@@H]1CC[C@@H](B(O)O)[C@H]2NCC[C@@H](F)[C@@H]21

conformer: shape, relative energy (kJ/mol)
- 1: O1-C2-N3-C4 -2°; C2-N3-C4-C5 178°; O1-C2-C10-C11 102°; C12-C13-B14-O15 113°; C13-B14-O15-H35 178°, 0.00
- 2: O1-C2-N3-C4 4°; C2-N3-C4-C5 167°; O1-C2-C10-C11 39°; C12-C13-B14-O15 48°; C13-B14-O15-H35 -179°, 6.43
- 3: O1-C2-N3-C4 3°; C2-N3-C4-C5 178°; O1-C2-C10-C11 49°; C12-C13-B14-O15 75°; C13-B14-O15-H35 -178°, 24.32
- 4: O1-C2-N3-C4 3°; C2-N3-C4-C5 177°; O1-C2-C10-C11 40°; C12-C13-B14-O15 30°; C13-B14-O15-H35 179°, 27.08
- 5: O1-C2-N3-C4 5°; C2-N3-C4-C5 178°; O1-C2-C10-C11 38°; C12-C13-B14-O15 -169°; C13-B14-O15-H35 180°; hydrogen bond N18-H···O15 2.18 Å, 32.66

### O=Cc1cccnc1-c1ccccc1

- 1: O1-C2-C3-C4 -17°; N7-C8-C9-C10 -42°, 0.00
- 2: O1-C2-C3-C4 -164°; N7-C8-C9-C10 43°, 14.90

### O/N=C/c1ccncn1

- 1: H10-O1-N2-C3 180°; N2-C3-C4-C5 0°, 0.00
- 2: H10-O1-N2-C3 -180°; N2-C3-C4-C5 -179°, 14.78